Binding of pairs of molecules, calculated (gas phase, best geometry found, against the relaxed molecules far apart, ±0.1 kcal/mol)

pair: binding energy (kcal/mol) | closest contact
furan, c1ccoc1 with bromomethane, CBr: 2.9 | C···H 2.66 Å

14
c1ccoc1 and CBr, binding energy 2.9 kcal/mol
C 1.6734 -0.2949 0.4212
C 1.1140 0.6220 1.3703
C 0.4482 1.5514 0.6430
O 0.5492 1.2835 -0.6856
C 1.2994 0.1565 -0.8009
H 2.2688 -1.1670 0.6229
H 1.1978 0.5910 2.4417
H -0.1158 2.4274 0.9029
H 1.4605 -0.1980 -1.8012
C -2.0031 -0.9566 -0.4366
Br -1.7558 -1.3393 -2.3186
H -1.0215 -0.8536 0.0092
H -2.5482 -1.7867 -0.0058
H -2.5669 -0.0357 -0.3626